Calculated conformers (isolated molecules, atoms numbered as in the SMILES, hydrogens last, ±0.004 eV)

**N[C@H]1C[C@H](S)CCC1=O**

conformer: shape | relative energy (eV)
1: H10-N1-C2-C3 176°; C3-C4-S5-H16 56° | 0.000
2: H10-N1-C2-C3 -68°; C3-C4-S5-H16 178° | 0.002
3: H10-N1-C2-C3 -63°; C3-C4-S5-H16 -62° | 0.030
4: H10-N1-C2-C3 173°; C3-C4-S5-H16 -62° | 0.051
5: H10-N1-C2-C3 55°; C3-C4-S5-H16 178° | 0.069

**N[C@H]1C[C@@H](S)CCC1=O**

1: H10-N1-C2-C3 -63°; C3-C4-S5-H16 62° | 0.000
2: H10-N1-C2-C3 -61°; C3-C4-S5-H16 -179° | 0.010
3: H10-N1-C2-C3 97°; C3-C4-S5-H16 -56° | 0.032
4: H10-N1-C2-C3 -61°; C3-C4-S5-H16 -48° | 0.134
5: H10-N1-C2-C3 -167°; C3-C4-S5-H16 -173° | 0.158